**Electron affinities of radicals, computed (isolated molecules, 298.15 K, ±0.5 kcal/mol)**

radical,anion,electron affinity (kcal/mol)
CCN1C[C]1C#N,CCN1C[C-]1C#N,40.4
CN(C)N1CC1B([O])O,CN(C)N1CC1B([O-])O,69.6